# Conformers of C#C[C@H]1S[C@H](Cl)[C@](C#C)(C(=O)O)C[C@@]1(C)CO (computed, gas phase, atoms numbered as in the SMILES, hydrogens last, ±0.4 kJ/mol)

| conformer | shape | ΔE (kJ/mol) |
| --- | --- | --- |
| 1 | C5-C7-C10-O11 -130°; C7-C10-O12-H22 180°; C13-C14-C16-O17 -49°; C14-C16-O17-H30 87°; C2 on C3 equatorial; Cl6 on C5 axial; C8 on C7 axial; C10 on C7 equatorial; C15 on C14 equatorial; C16 on C14 axial | 0.0 |
| 2 | C5-C7-C10-O11 -130°; C7-C10-O12-H22 -180°; C13-C14-C16-O17 -160°; C14-C16-O17-H30 -66°; C2 on C3 equatorial; Cl6 on C5 axial; C8 on C7 axial; C10 on C7 equatorial; C15 on C14 equatorial; C16 on C14 axial | 6.3 |
| 3 | C5-C7-C10-O11 40°; C7-C10-O12-H22 -177°; C13-C14-C16-O17 -54°; C14-C16-O17-H30 -81°; C2 on C3 equatorial; Cl6 on C5 axial; C8 on C7 axial; C10 on C7 equatorial; C15 on C14 equatorial; C16 on C14 axial | 13.4 |
| 4 | C5-C7-C10-O11 5°; C7-C10-O12-H22 -178°; C13-C14-C16-O17 176°; C14-C16-O17-H30 -169°; C2 on C3 axial; Cl6 on C5 equatorial; C8 on C7 equatorial; C10 on C7 axial; C15 on C14 axial; C16 on C14 equatorial | 22.9 |
| 5 | C5-C7-C10-O11 -104°; C7-C10-O12-H22 15°; C13-C14-C16-O17 -53°; C14-C16-O17-H30 -179°; C2 on C3 equatorial; Cl6 on C5 axial; C8 on C7 axial; C10 on C7 equatorial; C15 on C14 equatorial; C16 on C14 axial | 24.1 |